# Computed conformers (gas phase, atoms numbered as in the SMILES, hydrogens last, ±0.1 kcal/mol)

## C=CC[C@H](C=C)OC/C=C\c1ccc(C)cc1

| conformer | shape | energy above the lowest (kcal/mol) |
| --- | --- | --- |
| 1 | C1-C2-C3-C4 113°; C2-C3-C4-C5 180°; C3-C4-C5-C6 118°; C3-C4-O7-C8 -168°; C4-O7-C8-C9 175° | 0.00 |
| 2 | C1-C2-C3-C4 -118°; C2-C3-C4-C5 -64°; C3-C4-C5-C6 116°; C3-C4-O7-C8 -169°; C4-O7-C8-C9 178° | 0.90 |
| 3 | C1-C2-C3-C4 -121°; C2-C3-C4-C5 62°; C3-C4-C5-C6 118°; C3-C4-O7-C8 -169°; C4-O7-C8-C9 178° | 1.00 |
| 4 | C1-C2-C3-C4 -120°; C2-C3-C4-C5 65°; C3-C4-C5-C6 122°; C3-C4-O7-C8 -163°; C4-O7-C8-C9 70° | 1.63 |
| 5 | C1-C2-C3-C4 -111°; C2-C3-C4-C5 -56°; C3-C4-C5-C6 -107°; C3-C4-O7-C8 -160°; C4-O7-C8-C9 -169° | 1.94 |

## Cc1nnc(/C=C/O)c(N)c1S[C@H]1C[C@H]1CO

| conformer | shape | energy above the lowest (kcal/mol) |
| --- | --- | --- |
| 1 | N4-C5-C6-C7 150°; C6-C7-O8-H23 2°; C5-C9-N10-H24 -29°; C9-C11-S12-C13 101°; C11-S12-C13-C14 -166° | 0.00 |
| 2 | N4-C5-C6-C7 -27°; C6-C7-O8-H23 -3°; C5-C9-N10-H24 -163°; C9-C11-S12-C13 56°; C11-S12-C13-C14 167°; hydrogen bond N10-H···O17 2.01 Å | 0.49 |
| 3 | N4-C5-C6-C7 -24°; C6-C7-O8-H23 179°; C5-C9-N10-H24 -163°; C9-C11-S12-C13 55°; C11-S12-C13-C14 167°; hydrogen bond N10-H···O17 2.02 Å | 0.66 |
| 4 | N4-C5-C6-C7 -25°; C6-C7-O8-H23 179°; C5-C9-N10-H24 -25°; C9-C11-S12-C13 64°; C11-S12-C13-C14 167°; hydrogen bond N10-H···O17 2.06 Å | 1.32 |
| 5 | N4-C5-C6-C7 -20°; C6-C7-O8-H23 179°; C5-C9-N10-H24 -160°; C9-C11-S12-C13 121°; C11-S12-C13-C14 -129° | 1.52 |

## Cc1nnc(/C=C/O)c(N)c1S[C@H]1C[C@@H]1CO

| conformer | shape | energy above the lowest (kcal/mol) |
| --- | --- | --- |
| 1 | N4-C5-C6-C7 -142°; C6-C7-O8-H23 -2°; C5-C9-N10-H24 25°; C9-C11-S12-C13 -55°; C11-S12-C13-C14 -113° | 0.00 |
| 2 | N4-C5-C6-C7 26°; C6-C7-O8-H23 3°; C5-C9-N10-H24 29°; C9-C11-S12-C13 -69°; C11-S12-C13-C14 -142° | 2.97 |
| 3 | N4-C5-C6-C7 22°; C6-C7-O8-H23 -179°; C5-C9-N10-H24 162°; C9-C11-S12-C13 -68°; C11-S12-C13-C14 -135° | 3.07 |
| 4 | N4-C5-C6-C7 -150°; C6-C7-O8-H23 -1°; C5-C9-N10-H24 163°; C9-C11-S12-C13 124°; C11-S12-C13-C14 -123° | 3.20 |
| 5 | N4-C5-C6-C7 24°; C6-C7-O8-H23 -179°; C5-C9-N10-H24 166°; C9-C11-S12-C13 -100°; C11-S12-C13-C14 66° | 4.09 |

## Cc1nnc(/C=C\O)c(N)c1S[C@H]1C[C@H]1CO

| conformer | shape | energy above the lowest (kcal/mol) |
| --- | --- | --- |
| 1 | N4-C5-C6-C7 -3°; C6-C7-O8-H23 2°; C5-C9-N10-H24 -165°; C9-C11-S12-C13 63°; C11-S12-C13-C14 167°; hydrogen bond O8-H···N4 1.72 Å; hydrogen bond N10-H···O17 2.05 Å | 0.00 |
| 2 | N4-C5-C6-C7 -2°; C6-C7-O8-H23 1°; C5-C9-N10-H24 -19°; C9-C11-S12-C13 -95°; C11-S12-C13-C14 58°; hydrogen bond O8-H···N4 1.72 Å; hydrogen bond N10-H···O17 2.17 Å | 0.95 |
| 3 | N4-C5-C6-C7 3°; C6-C7-O8-H23 -2°; C5-C9-N10-H24 166°; C9-C11-S12-C13 126°; C11-S12-C13-C14 -129°; hydrogen bond O8-H···N4 1.73 Å | 1.26 |
| 4 | N4-C5-C6-C7 2°; C6-C7-O8-H23 -2°; C5-C9-N10-H24 170°; C9-C11-S12-C13 134°; C11-S12-C13-C14 -128°; hydrogen bond O8-H···N4 1.73 Å | 1.76 |
| 5 | N4-C5-C6-C7 3°; C6-C7-O8-H23 -2°; C5-C9-N10-H24 28°; C9-C11-S12-C13 -100°; C11-S12-C13-C14 64°; hydrogen bond O8-H···N4 1.73 Å | 2.35 |

## Cc1nnc(/C=C\O)c(N)c1S[C@H]1C[C@@H]1CO

| conformer | shape | energy above the lowest (kcal/mol) |
| --- | --- | --- |
| 1 | N4-C5-C6-C7 -3°; C6-C7-O8-H23 2°; C5-C9-N10-H24 -28°; C9-C11-S12-C13 100°; C11-S12-C13-C14 -136°; hydrogen bond O8-H···N4 1.73 Å | 0.00 |
| 2 | N4-C5-C6-C7 -3°; C6-C7-O8-H23 2°; C5-C9-N10-H24 -26°; C9-C11-S12-C13 -119°; C11-S12-C13-C14 59°; hydrogen bond O8-H···N4 1.73 Å | 0.75 |
| 3 | N4-C5-C6-C7 3°; C6-C7-O8-H23 -2°; C5-C9-N10-H24 27°; C9-C11-S12-C13 -65°; C11-S12-C13-C14 -125°; hydrogen bond O8-H···N4 1.73 Å | 0.87 |
| 4 | N4-C5-C6-C7 -3°; C6-C7-O8-H23 2°; C5-C9-N10-H24 -167°; C9-C11-S12-C13 -118°; C11-S12-C13-C14 61°; hydrogen bond O8-H···N4 1.73 Å | 1.02 |
| 5 | N4-C5-C6-C7 -3°; C6-C7-O8-H23 2°; C5-C9-N10-H24 -27°; C9-C11-S12-C13 67°; C11-S12-C13-C14 64°; hydrogen bond O8-H···N4 1.73 Å | 1.06 |

## COC(=O)/C(=C\CCc1cncs1)c1[nH]nnc1C=O

| conformer | shape | energy above the lowest (kcal/mol) |
| --- | --- | --- |
| 1 | C1-O2-C3-O4 0°; O2-C3-C5-C6 32°; C5-C6-C7-C8 -110°; C6-C7-C8-C9 68°; C7-C8-C9-C10 -88°; hydrogen bond N15-H···O4 2.05 Å | 0.00 |
| 2 | C1-O2-C3-O4 -3°; O2-C3-C5-C6 -37°; C5-C6-C7-C8 -104°; C6-C7-C8-C9 64°; C7-C8-C9-C10 -110°; hydrogen bond N15-H···O4 1.99 Å | 0.66 |
| 3 | C1-O2-C3-O4 1°; O2-C3-C5-C6 14°; C5-C6-C7-C8 166°; C6-C7-C8-C9 -62°; C7-C8-C9-C10 103°; hydrogen bond N15-H···O4 1.94 Å | 0.77 |
| 4 | C1-O2-C3-O4 2°; O2-C3-C5-C6 34°; C5-C6-C7-C8 -98°; C6-C7-C8-C9 180°; C7-C8-C9-C10 -111°; hydrogen bond N15-H···O4 2.01 Å | 1.24 |
| 5 | C1-O2-C3-O4 2°; O2-C3-C5-C6 150°; C5-C6-C7-C8 -94°; C6-C7-C8-C9 74°; C7-C8-C9-C10 -88° | 2.31 |